## Conformers, computed (isolated molecules, atoms numbered as in the SMILES, hydrogens last, ±0.1 kcal/mol)

### CC(C)c1cc(O)nc(CO)c1

conformer,shape,relative energy (kcal/mol)
1,C1-C2-C4-C5 120°; C5-C6-O7-H21 180°; N8-C9-C10-O11 16°; C9-C10-O11-H24 -16°; hydrogen bond O11-H···N8 2.02 Å,0.00
2,C1-C2-C4-C5 -61°; C5-C6-O7-H21 180°; N8-C9-C10-O11 -1°; C9-C10-O11-H24 1°; hydrogen bond O11-H···N8 2.00 Å,0.08
3,C1-C2-C4-C5 -115°; C5-C6-O7-H21 180°; N8-C9-C10-O11 -180°; C9-C10-O11-H24 -179°,1.28
4,C1-C2-C4-C5 -65°; C5-C6-O7-H21 180°; N8-C9-C10-O11 180°; C9-C10-O11-H24 179°,1.57

### CC(C)c1cc(S(C)(=O)=O)cc(C(N)=O)n1

conformer,shape,relative energy (kcal/mol)
1,C1-C2-C4-C5 -116°; C5-C6-S7-C8 -102°; C11-C12-C13-N14 179°; C12-C13-N14-H29 0°,0.00
2,C1-C2-C4-C5 62°; C5-C6-S7-C8 -107°; C11-C12-C13-N14 177°; C12-C13-N14-H29 1°,0.48
3,C1-C2-C4-C5 91°; C5-C6-S7-C8 -106°; C11-C12-C13-N14 177°; C12-C13-N14-H29 179°,0.50

### CCc1cc(C#N)nc(NC(C)=O)c1

conformer,shape,relative energy (kcal/mol)
1,C1-C2-C3-C4 -89°; N8-C9-N10-C11 178°; C9-N10-C11-C12 -177°,0.00
2,C1-C2-C3-C4 144°; N8-C9-N10-C11 -178°; C9-N10-C11-C12 177°,0.58
3,C1-C2-C3-C4 -88°; N8-C9-N10-C11 -1°; C9-N10-C11-C12 -1°,4.10
4,C1-C2-C3-C4 174°; N8-C9-N10-C11 1°; C9-N10-C11-C12 -1°,4.43
5,C1-C2-C3-C4 16°; N8-C9-N10-C11 0°; C9-N10-C11-C12 0°,4.84

### CCc1cc(C(C)C)cc(C(N)=O)n1

conformer,shape,relative energy (kcal/mol)
1,C1-C2-C3-C4 -106°; C4-C5-C6-C7 -119°; C9-C10-C11-N12 -180°; C10-C11-N12-H29 0°,0.00
2,C1-C2-C3-C4 -104°; C4-C5-C6-C7 -60°; C9-C10-C11-N12 -179°; C10-C11-N12-H29 -1°,0.17

### CCc1cc(C(C)C)cc(Cc2ccccc2)n1

conformer,shape,relative energy (kcal/mol)
1,C1-C2-C3-C4 108°; C4-C5-C6-C7 122°; C9-C10-C11-C12 -79°; C10-C11-C12-C13 117°,0.00
2,C1-C2-C3-C4 -108°; C4-C5-C6-C7 123°; C9-C10-C11-C12 -71°; C10-C11-C12-C13 -63°,0.15
3,C1-C2-C3-C4 -110°; C4-C5-C6-C7 -62°; C9-C10-C11-C12 -68°; C10-C11-C12-C13 121°,0.19
4,C1-C2-C3-C4 -108°; C4-C5-C6-C7 -62°; C9-C10-C11-C12 -34°; C10-C11-C12-C13 -69°,0.20
5,C1-C2-C3-C4 -110°; C4-C5-C6-C7 -81°; C9-C10-C11-C12 69°; C10-C11-C12-C13 61°,0.37

### CCc1cc(C)cc(C(C)=O)n1

conformer,shape,relative energy (kcal/mol)
1,C1-C2-C3-C4 108°; C7-C8-C9-C10 179°,0.00
2,C1-C2-C3-C4 111°; C7-C8-C9-C10 1°,5.56
3,C1-C2-C3-C4 -110°; C7-C8-C9-C10 0°,5.56